Calculated isomers of C14H10N4S (gas phase, 298.15 K, ±0.8 kcal/mol):

| isomer | ΔH relative to the lowest isomer listed (kcal/mol) |
| --- | --- |
| C#Cc1ccc(SCc2cccc3[nH]nnc23)nc1 | 18.8 |
| CNc1cc(C#Cc2nsc3cnccc23)ccn1 | 0.0 |